Enthalpies of homolysis of CC(C)C1CCCNC1 (computed, isolated molecules, 298.15 K, some bonds left out, machine-learned potential, ±0.5 kcal/mol)

bond,radicals formed,enthalpy of homolysis (kcal/mol)
C-C,methyl radical ([CH3]) + C[CH]C1CCCNC1,87.0
C-C,isopropyl radical (C[CH]C) + [CH]1CCCNC1,86.7
C-H,[CH2]C(C)C1CCCNC1 + hydrogen atom ([H]),101.6
C-H,C[C](C)C1CCCNC1 + hydrogen atom ([H]),96.6
C-H,CC(C)[C]1CCCNC1 + hydrogen atom ([H]),98.1
C-H,CC(C)C1[CH]CCNC1 + hydrogen atom ([H]),98.8
C-H,CC(C)C1C[CH]CNC1 + hydrogen atom ([H]),99.9
C-H,CC(C)C1CC[CH]NC1 + hydrogen atom ([H]),91.9
N-H,CC(C)C1CCC[N]C1 + hydrogen atom ([H]),95.0